Calculated electron affinities of radicals (gas phase, 298.15 K, ±1.9 kJ/mol):

{"radical": "[CH2]C(=O)CC[N+](=O)[O-]", "anion": "[CH2-]C(=O)CC[N+](=O)[O-]", "electron_affinity_kj_per_mol": 233}
{"radical": "CC(=O)[CH]C[N+](=O)[O-]", "anion": "CC(=O)[CH-]C[N+](=O)[O-]", "electron_affinity_kj_per_mol": 245}